Relaxed molecules, calculated positions (Å). Atoms in the order of the SMILES, hydrogens last

OC[C@H]1CC[C@H]1c1ccncc1

Aromatic bonds: C7:C8, C7:C12, C8:C9, C9:N10, N10:C11, C11:C12

atom  x (Å)  y (Å)  z (Å)
O1    -2.09  0.73   -0.10
C2    -1.73  0.17   1.15
C3    -0.94  -1.11  1.04
C4    -1.55  -2.15  0.07
C5    -0.52  -1.75  -1.01
C6    0.31   -1.06  0.10
C7    0.99   0.25   -0.16
C8    1.48   1.01   0.90
C9    2.10   2.23   0.64
N10   2.26   2.73   -0.58
C11   1.79   2.00   -1.59
C12   1.16   0.77   -1.43
H13   -1.33  1.19   -0.45
H14   -1.19  0.90   1.75
H15   -2.67  -0.04  1.67
H16   -0.73  -1.48  2.05
H17   -1.41  -3.17  0.42
H18   -2.60  -2.00  -0.18
H19   -0.03  -2.55  -1.56
H20   -0.95  -1.03  -1.70
H21   1.06   -1.76  0.48
H22   1.39   0.66   1.92
H23   2.48   2.83   1.46
H24   1.93   2.41   -2.58
H25   0.81   0.23   -2.30

FC(F)(F)c1ccc(/C=C/C=C\C=C\CCl)cc1

Double bonds: C9=C10, C11=C12, C13=C14
Aromatic bonds: C5:C6, C5:C18, C6:C7, C7:C8, C8:C17, C17:C18

atom  x (Å)  y (Å)  z (Å)
F1    -2.66  -4.25  3.13
C2    -3.02  -3.04  3.58
F3    -4.36  -2.99  3.54
F4    -2.68  -2.98  4.87
C5    -2.40  -1.93  2.79
C6    -2.88  -0.64  2.95
C7    -2.29  0.41   2.25
C8    -1.22  0.18   1.37
C9    -0.65  1.31   0.65
C10   0.24   1.25   -0.36
C11   0.74   2.43   -1.03
C12   1.62   2.45   -2.05
C13   2.25   1.30   -2.66
C14   3.11   1.39   -3.68
C15   3.75   0.21   -4.32
Cl16  5.53   0.24   -4.07
C17   -0.75  -1.13  1.23
C18   -1.33  -2.18  1.93
H19   -3.71  -0.45  3.62
H20   -2.66  1.41   2.38
H21   -1.00  2.29   0.96
H22   0.59   0.28   -0.70
H23   0.35   3.37   -0.67
H24   1.90   3.41   -2.46
H25   2.01   0.31   -2.28
H26   3.38   2.37   -4.08
H27   3.61   0.20   -5.40
H28   3.38   -0.72  -3.89
H29   0.09   -1.34  0.58
H30   -0.96  -3.18  1.81